Bonds broken and formed, computed (isolated molecules, 298.15 K, bond dissociation enthalpies in kJ/mol, machine-learned potential, ±2 kJ/mol)

C=CCC=NCCN + OO → NO + C=CCC=NCCO
Broken: N-C in C=CCC=NCCN 365, O-O in OO 210
Formed: N-O in NO 266, C-O in C=CCC=NCCO 403
ΔH = 575 - 669 = -94 kJ/mol

CC(=O)NCNC(=O)NCC(N)=O + OO → CC(=O)NCNC(=O)NCC(=O)O + NO
Broken: C-N in CC(=O)NCNC(=O)NCC(N)=O 427, O-O in OO 210
Formed: C-O in CC(=O)NCNC(=O)NCC(=O)O 463, N-O in NO 266
ΔH = 637 - 729 = -92 kJ/mol

NC(=O)C1CC(C=O)OC1=O + O → NC(=O)C1CC(C(=O)O)OC1=O + [H][H]
Broken: C-H in NC(=O)C1CC(C=O)OC1=O 377, O-H in O 496
Formed: C-O in NC(=O)C1CC(C(=O)O)OC1=O 459, H-H in [H][H] 435
ΔH = 873 - 894 = -21 kJ/mol

CN(C)c1cc([N+](=O)[O-])ccn1 + BrBr → Br + CN(C)c1cc([N+](=O)[O-])cc(Br)n1
Broken: H-C in CN(C)c1cc([N+](=O)[O-])ccn1 450, Br-Br in BrBr 192
Formed: H-Br in Br 365, C-Br in CN(C)c1cc([N+](=O)[O-])cc(Br)n1 324
ΔH = 642 - 689 = -47 kJ/mol